Conformers (computed, isolated molecules, atoms numbered as in the SMILES, hydrogens last, from a machine-learned potential, ±0.1 kcal/mol)

C=C[C@@H](OC(C)=N)S(C)(=O)=O

conformer: shape | ΔE (kcal/mol)
1: C1-C2-C3-O4 3°; C2-C3-O4-C5 -129°; C3-O4-C5-C6 -171°; C2-C3-S8-C9 -61° | 0.00
2: C1-C2-C3-O4 154°; C2-C3-O4-C5 -136°; C3-O4-C5-C6 -168°; C2-C3-S8-C9 -52° | 1.46
3: C1-C2-C3-O4 3°; C2-C3-O4-C5 -161°; C3-O4-C5-C6 -173°; C2-C3-S8-C9 128° | 1.74
4: C1-C2-C3-O4 131°; C2-C3-O4-C5 -144°; C3-O4-C5-C6 -169°; C2-C3-S8-C9 81° | 1.76
5: C1-C2-C3-O4 131°; C2-C3-O4-C5 65°; C3-O4-C5-C6 174°; C2-C3-S8-C9 -28° | 2.89

C1N[C@@H]2CN[C@@H]3CCS[C@@H]3[C@@H]2CS1

1: C4 on C3 equatorial; C10 on C11 axial; N2 on C3 axial; C7 on C6 equatorial; S9 on C10 axial; C12 on C11 equatorial | 0.00
2: differs in other angles | 4.94
3: differs in other angles | 6.67

C1N[C@@H]2CN[C@@H]3CCS[C@@H]3[C@H]2CS1

1: differs in other angles | 0.00
2: differs in other angles | 2.84
3: differs in other angles | 4.09
4: differs in other angles | 4.42

C1N[C@@H]2CN[C@@H]3CCS[C@H]3[C@H]2CS1

1: differs in other angles | 0.00
2: differs in other angles | 0.53
3: differs in other angles | 3.59

CN(C)[C@@H]1CCC=C1C1CCC1

1: C1-N2-C4-C5 -72°; C7-C8-C9-C10 10° | 0.00
2: C1-N2-C4-C5 -74°; C7-C8-C9-C10 -103° | 0.49
3: C1-N2-C4-C5 -72°; C7-C8-C9-C10 147° | 0.63
4: C1-N2-C4-C5 56°; C7-C8-C9-C10 -98° | 1.14
5: C1-N2-C4-C5 -81°; C7-C8-C9-C10 114° | 2.85

Cc1cccc(C(=O)OCC#N)c1

1: C5-C6-C7-O8 180°; C6-C7-O9-C10 180°; C7-O9-C10-C11 -180° | 0.00
2: C5-C6-C7-O8 -1°; C6-C7-O9-C10 180°; C7-O9-C10-C11 -180° | 0.00
3: C5-C6-C7-O8 0°; C6-C7-O9-C10 180°; C7-O9-C10-C11 -179° | 0.01
4: C5-C6-C7-O8 -176°; C6-C7-O9-C10 -179°; C7-O9-C10-C11 79° | 0.20
5: C5-C6-C7-O8 2°; C6-C7-O9-C10 -179°; C7-O9-C10-C11 79° | 0.26